**Vibrations, computed (isolated molecules, harmonic)**

O=C(CCC[C@@H](Cl)[C@@H]1CC[C@H]1CCO)c1nnn[nH]1, C12H19ClN4O2:

Harmonic vibrations (cm^-1): 25, 32, 40, 63, 68, 78, 83, 105, 134, 143, 158, 189, 196, 216, 233, 250, 263, 315, 358, 366, 430, 450, 465, 494, 512, 542, 559, 611, 657, 693, 725, 744, 777, 791, 801, 817, 869, 890, 911, 930, 951, 961, 991, 1003, 1011, 1026, 1044, 1066, 1072, 1089, 1092, 1100, 1110, 1130, 1145, 1154, 1162, 1197, 1205, 1233, 1235, 1248, 1252, 1257, 1265, 1267, 1285, 1295, 1306, 1327, 1342, 1346, 1360, 1374, 1377, 1394, 1417, 1441, 1450, 1461, 1467, 1475, 1485, 1492, 1506, 1509, 1526, 1563, 1757, 3004, 3019, 3020, 3042, 3049, 3054, 3056, 3059, 3062, 3070, 3074, 3086, 3099, 3115, 3115, 3124, 3132, 3653, 3796
Zero-point energy: 198.5 kcal/mol
Entropy at 298.15 K (vibrations below 60 cm^-1 counted as 60): 600.0 J/(mol K)
Rotational constants (GHz): 0.536, 0.189, 0.164

O=C(CCC[C@@H](Cl)[C@H]1CC[C@@H]1CCO)c1nnn[nH]1, C12H19ClN4O2:

Harmonic vibrations (cm^-1): 23, 45, 59, 75, 90, 98, 108, 130, 141, 152, 185, 197, 202, 208, 222, 253, 273, 284, 339, 343, 372, 410, 474, 506, 509, 547, 617, 680, 693, 720, 728, 755, 763, 810, 830, 835, 859, 891, 920, 946, 961, 966, 995, 1006, 1008, 1029, 1052, 1067, 1074, 1084, 1096, 1108, 1118, 1126, 1128, 1142, 1156, 1190, 1210, 1217, 1222, 1238, 1246, 1260, 1268, 1277, 1282, 1291, 1308, 1319, 1336, 1350, 1358, 1369, 1375, 1404, 1413, 1430, 1454, 1461, 1476, 1486, 1490, 1492, 1499, 1506, 1525, 1585, 1745, 3023, 3029, 3043, 3048, 3058, 3059, 3069, 3070, 3072, 3075, 3076, 3088, 3090, 3110, 3122, 3132, 3137, 3372, 3854
Zero-point energy: 198.7 kcal/mol
Entropy at 298.15 K (vibrations below 60 cm^-1 counted as 60): 587.6 J/(mol K)
Rotational constants (GHz): 0.427, 0.264, 0.221